Conformers, computed (gas phase, atoms numbered as in the SMILES, hydrogens last, from a machine-learned potential, ±0.1 kcal/mol)

COC(=O)CO/C=C\OC(F)(F)F:

{"conformer": "1", "shape": "C1-O2-C3-O4 -1°; O2-C3-C5-O6 -172°; C3-C5-O6-C7 71°; C5-O6-C7-C8 0°; C7-C8-O9-C10 -146°", "relative_energy_kcal_per_mol": 0.00}
{"conformer": "2", "shape": "C1-O2-C3-O4 -1°; O2-C3-C5-O6 -4°; C3-C5-O6-C7 -78°; C5-O6-C7-C8 8°; C7-C8-O9-C10 144°", "relative_energy_kcal_per_mol": 0.43}
{"conformer": "3", "shape": "C1-O2-C3-O4 1°; O2-C3-C5-O6 -169°; C3-C5-O6-C7 -72°; C5-O6-C7-C8 -164°; C7-C8-O9-C10 -177°", "relative_energy_kcal_per_mol": 0.90}
{"conformer": "4", "shape": "C1-O2-C3-O4 0°; O2-C3-C5-O6 -169°; C3-C5-O6-C7 -72°; C5-O6-C7-C8 -171°; C7-C8-O9-C10 -155°", "relative_energy_kcal_per_mol": 0.91}

COC(=O)CO/C=C/S:

{"conformer": "1", "shape": "C1-O2-C3-O4 2°; O2-C3-C5-O6 -171°; C3-C5-O6-C7 74°; C5-O6-C7-C8 0°; C7-C8-S9-H17 112°", "relative_energy_kcal_per_mol": 0.00}
{"conformer": "2", "shape": "C1-O2-C3-O4 3°; O2-C3-C5-O6 33°; C3-C5-O6-C7 68°; C5-O6-C7-C8 1°; C7-C8-S9-H17 -2°", "relative_energy_kcal_per_mol": 1.75}
{"conformer": "3", "shape": "C1-O2-C3-O4 0°; O2-C3-C5-O6 -180°; C3-C5-O6-C7 180°; C5-O6-C7-C8 0°; C7-C8-S9-H17 -1°", "relative_energy_kcal_per_mol": 2.51}
{"conformer": "4", "shape": "C1-O2-C3-O4 0°; O2-C3-C5-O6 1°; C3-C5-O6-C7 -180°; C5-O6-C7-C8 0°; C7-C8-S9-H17 2°", "relative_energy_kcal_per_mol": 2.80}
{"conformer": "5", "shape": "C1-O2-C3-O4 0°; O2-C3-C5-O6 180°; C3-C5-O6-C7 -180°; C5-O6-C7-C8 0°; C7-C8-S9-H17 -179°", "relative_energy_kcal_per_mol": 2.98}

COC(=O)CO/C=C\S:

{"conformer": "1", "shape": "C1-O2-C3-O4 0°; O2-C3-C5-O6 173°; C3-C5-O6-C7 72°; C5-O6-C7-C8 165°; C7-C8-S9-H17 0°", "relative_energy_kcal_per_mol": 0.00}
{"conformer": "2", "shape": "C1-O2-C3-O4 1°; O2-C3-C5-O6 -170°; C3-C5-O6-C7 -73°; C5-O6-C7-C8 -174°; C7-C8-S9-H17 -1°", "relative_energy_kcal_per_mol": 0.01}
{"conformer": "3", "shape": "C1-O2-C3-O4 2°; O2-C3-C5-O6 16°; C3-C5-O6-C7 76°; C5-O6-C7-C8 -141°; C7-C8-S9-H17 6°", "relative_energy_kcal_per_mol": 0.17}
{"conformer": "4", "shape": "C1-O2-C3-O4 0°; O2-C3-C5-O6 3°; C3-C5-O6-C7 -78°; C5-O6-C7-C8 168°; C7-C8-S9-H17 -2°", "relative_energy_kcal_per_mol": 0.39}
{"conformer": "5", "shape": "C1-O2-C3-O4 0°; O2-C3-C5-O6 -180°; C3-C5-O6-C7 178°; C5-O6-C7-C8 169°; C7-C8-S9-H17 1°", "relative_energy_kcal_per_mol": 0.91}

COC(=O)CO/C=C/c1ccco1:

{"conformer": "1", "shape": "C1-O2-C3-O4 3°; O2-C3-C5-O6 32°; C3-C5-O6-C7 68°; C5-O6-C7-C8 0°; C7-C8-C9-C10 179°", "relative_energy_kcal_per_mol": 0.00}
{"conformer": "2", "shape": "C1-O2-C3-O4 1°; O2-C3-C5-O6 -166°; C3-C5-O6-C7 74°; C5-O6-C7-C8 0°; C7-C8-C9-C10 179°", "relative_energy_kcal_per_mol": 0.44}
{"conformer": "3", "shape": "C1-O2-C3-O4 0°; O2-C3-C5-O6 180°; C3-C5-O6-C7 -180°; C5-O6-C7-C8 0°; C7-C8-C9-C10 -180°", "relative_energy_kcal_per_mol": 0.90}
{"conformer": "4", "shape": "C1-O2-C3-O4 0°; O2-C3-C5-O6 5°; C3-C5-O6-C7 -179°; C5-O6-C7-C8 -1°; C7-C8-C9-C10 180°", "relative_energy_kcal_per_mol": 1.11}
{"conformer": "5", "shape": "C1-O2-C3-O4 -1°; O2-C3-C5-O6 173°; C3-C5-O6-C7 72°; C5-O6-C7-C8 176°; C7-C8-C9-C10 -179°", "relative_energy_kcal_per_mol": 1.26}

COC(=O)CO/C=C\c1ccco1:

{"conformer": "1", "shape": "C1-O2-C3-O4 0°; O2-C3-C5-O6 -3°; C3-C5-O6-C7 77°; C5-O6-C7-C8 -175°; C7-C8-C9-C10 -1°", "relative_energy_kcal_per_mol": 0.00}
{"conformer": "2", "shape": "C1-O2-C3-O4 0°; O2-C3-C5-O6 1°; C3-C5-O6-C7 77°; C5-O6-C7-C8 -168°; C7-C8-C9-C10 -1°", "relative_energy_kcal_per_mol": 0.00}
{"conformer": "3", "shape": "C1-O2-C3-O4 0°; O2-C3-C5-O6 -180°; C3-C5-O6-C7 178°; C5-O6-C7-C8 180°; C7-C8-C9-C10 0°", "relative_energy_kcal_per_mol": 0.20}
{"conformer": "4", "shape": "C1-O2-C3-O4 0°; O2-C3-C5-O6 0°; C3-C5-O6-C7 178°; C5-O6-C7-C8 179°; C7-C8-C9-C10 0°", "relative_energy_kcal_per_mol": 0.58}

CO/C=C\C1CCC1:

{"conformer": "1", "shape": "C1-O2-C3-C4 179°; C3-C4-C5-C6 128°", "relative_energy_kcal_per_mol": 0.00}
{"conformer": "2", "shape": "C1-O2-C3-C4 175°; C3-C4-C5-C6 -53°", "relative_energy_kcal_per_mol": 1.23}
{"conformer": "3", "shape": "C1-O2-C3-C4 -177°; C3-C4-C5-C6 132°", "relative_energy_kcal_per_mol": 1.26}
{"conformer": "4", "shape": "C1-O2-C3-C4 170°; C3-C4-C5-C6 -173°", "relative_energy_kcal_per_mol": 2.07}